Electron affinities of radicals, computed (gas phase, 298.15 K, from a machine-learned potential, ±0.5 kcal/mol)

radical              anion                 electron affinity (kcal/mol)
O=C([CH]O)CB(O)O     O=C([CH-]O)CB(O)O     44.9
[O]CC(=O)CB(O)O      O=C(C[O-])CB(O)O      54.4
O=C([CH]B(O)O)CO     O=C([CH-]B(O)O)CO     67.7
[O]B(O)CC(=O)CO      O=C(CO)CB([O-])O      88.2
O=C([CH]O)CC(F)(F)F  O=C([CH-]O)CC(F)(F)F  43.1
[O]CC(=O)CC(F)(F)F   O=C(C[O-])CC(F)(F)F   64.1
O=C([CH]C(F)(F)F)CO  O=C([CH-]C(F)(F)F)CO  72.1